Calculated proton affinities (gas phase, 298.15 K, machine-learned potential, ±3 kJ/mol)

CC(C)(C)CNc1cccc([N+](=O)[O-])c1:

| ion formed | atom | proton affinity (kJ/mol) |
| --- | --- | --- |
| CC(C)(C)C[NH2+]c1cccc([N+](=O)[O-])c1 | N | 896 |

COC(=O)c1cccc(C(C)C)c1C(C)C:

| ion formed | atom | proton affinity (kJ/mol) |
| --- | --- | --- |
| COC(=[OH+])c1cccc(C(C)C)c1C(C)C | O | 866 |

CN(C)CC(O)(C#N)c1ccc(Cl)cc1:

| ion formed | atom | proton affinity (kJ/mol) |
| --- | --- | --- |
| C[NH+](C)CC(O)(C#N)c1ccc(Cl)cc1 | N | 935 |
| CN(C)CC(O)(C#[NH+])c1ccc(Cl)cc1 | N | 810 |

C=CC(=O)C=O:

| ion formed | atom | proton affinity (kJ/mol) |
| --- | --- | --- |
| C=CC(=[OH+])C=O | O | 789 |
| C=CC(=O)C=[OH+] | O | 753 |

O=C(C=CCc1ccccc1)CC1CC1:

| ion formed | atom | proton affinity (kJ/mol) |
| --- | --- | --- |
| [OH+]=C(C=CCc1ccccc1)CC1CC1 | O | 899 |

NCC1CC(=O)N([N+](=O)[O-])C1:

| ion formed | atom | proton affinity (kJ/mol) |
| --- | --- | --- |
| [NH3+]CC1CC(=O)N([N+](=O)[O-])C1 | N | 884 |
| NCC1CC(=[OH+])N([N+](=O)[O-])C1 | O | 873 |